**Bond strengths (calculated, isolated molecules, 298.15 K, some bonds left out, machine-learned potential, ±2 kJ/mol)**

CCc1ncccc1F:

| bond | radicals formed | bond dissociation enthalpy (kJ/mol) |
| --- | --- | --- |
| C-C | methyl radical, [CH3] + [CH2]c1ncccc1F | 329.5 |
| C-H | C[CH]c1ncccc1F + hydrogen atom, [H] | 365.5 |
| C-C | ethyl radical, [CH2]C + Fc1[c]nccc1 | 418.6 |
| C-H | [CH2]Cc1ncccc1F + hydrogen atom, [H] | 427.4 |
| C-H | CCc1n[c]ccc1F + hydrogen atom, [H] | 452.6 |
| C-H | CCc1nc[c]cc1F + hydrogen atom, [H] | 474.3 |
| C-H | CCc1ncc[c]c1F + hydrogen atom, [H] | 479.1 |
| C-F | CCc1[c]cccn1 + fluorine atom, [F] | 524.4 |

CCc1ncccc1S:

| bond | radicals formed | bond dissociation enthalpy (kJ/mol) |
| --- | --- | --- |
| C-C | methyl radical, [CH3] + [CH2]c1ncccc1S | 328.7 |
| S-H | CCc1ncccc1[S] + hydrogen atom, [H] | 337.3 |
| C-S | CCc1[c]cccn1 + sulfanyl radical, [SH] | 365.9 |
| C-C | ethyl radical, [CH2]C + Sc1[c]nccc1 | 413.1 |
| C-H | [CH2]Cc1ncccc1S + hydrogen atom, [H] | 425.9 |
| C-H | CCc1n[c]ccc1S + hydrogen atom, [H] | 450.7 |
| C-H | CCc1ncc[c]c1S + hydrogen atom, [H] | 467.9 |
| C-H | CCc1nc[c]cc1S + hydrogen atom, [H] | 474.0 |

COc1cccnc1C:

| bond | radicals formed | bond dissociation enthalpy (kJ/mol) |
| --- | --- | --- |
| C-O | methyl radical, [CH3] + Cc1ncccc1[O] | 267.4 |
| C-H | [CH2]c1ncccc1OC + hydrogen atom, [H] | 378.4 |
| C-H | [CH2]Oc1cccnc1C + hydrogen atom, [H] | 409.3 |
| C-C | COc1[c]nccc1 + methyl radical, [CH3] | 412.2 |
| C-O | methoxy radical, C[O] + Cc1[c]cccn1 | 424.8 |
| C-H | COc1cc[c]nc1C + hydrogen atom, [H] | 453.7 |
| C-H | COc1[c]ccnc1C + hydrogen atom, [H] | 468.3 |
| C-H | COc1c[c]cnc1C + hydrogen atom, [H] | 472.2 |

COc1cccnc1O:

| bond | radicals formed | bond dissociation enthalpy (kJ/mol) |
| --- | --- | --- |
| C-O | methyl radical, [CH3] + [O]c1cccnc1O | 245.5 |
| O-H | COc1cccnc1[O] + hydrogen atom, [H] | 378.4 |
| C-H | [CH2]Oc1cccnc1O + hydrogen atom, [H] | 409.5 |
| C-O | methoxy radical, C[O] + Oc1[c]cccn1 | 420.8 |
| C-H | COc1cc[c]nc1O + hydrogen atom, [H] | 458.9 |
| C-O | COc1[c]nccc1 + hydroxyl radical, [OH] | 463.2 |
| C-H | COc1[c]ccnc1O + hydrogen atom, [H] | 471.8 |
| C-H | COc1c[c]cnc1O + hydrogen atom, [H] | 477.4 |

COc1ncccc1O:

| bond | radicals formed | bond dissociation enthalpy (kJ/mol) |
| --- | --- | --- |
| C-O | methyl radical, [CH3] + [O]c1ncccc1O | 268.9 |
| O-H | COc1ncccc1[O] + hydrogen atom, [H] | 366.6 |
| C-H | [CH2]Oc1ncccc1O + hydrogen atom, [H] | 413.3 |
| C-O | methoxy radical, C[O] + Oc1[c]nccc1 | 437.7 |
| C-H | COc1n[c]ccc1O + hydrogen atom, [H] | 458.8 |
| C-O | COc1[c]cccn1 + hydroxyl radical, [OH] | 477.3 |
| C-H | COc1nc[c]cc1O + hydrogen atom, [H] | 477.7 |
| C-H | COc1ncc[c]c1O + hydrogen atom, [H] | 480.0 |

COc1ncccc1S:

| bond | radicals formed | bond dissociation enthalpy (kJ/mol) |
| --- | --- | --- |
| C-O | methyl radical, [CH3] + [O]c1ncccc1S | 279.1 |
| S-H | COc1ncccc1[S] + hydrogen atom, [H] | 342.3 |
| C-S | COc1[c]cccn1 + sulfanyl radical, [SH] | 377.3 |
| C-H | [CH2]Oc1ncccc1S + hydrogen atom, [H] | 413.5 |
| C-O | methoxy radical, C[O] + Sc1[c]nccc1 | 440.0 |
| C-H | COc1n[c]ccc1S + hydrogen atom, [H] | 455.5 |
| C-H | COc1ncc[c]c1S + hydrogen atom, [H] | 472.9 |
| C-H | COc1nc[c]cc1S + hydrogen atom, [H] | 479.0 |

CSc1cccnc1F:

| bond | radicals formed | bond dissociation enthalpy (kJ/mol) |
| --- | --- | --- |
| C-S | methyl radical, [CH3] + Fc1ncccc1[S] | 286.2 |
| C-S | C[S] + Fc1[c]cccn1 | 364.1 |
| C-H | [CH2]Sc1cccnc1F + hydrogen atom, [H] | 400.0 |
| C-H | CSc1cc[c]nc1F + hydrogen atom, [H] | 456.7 |
| C-H | CSc1[c]ccnc1F + hydrogen atom, [H] | 475.5 |
| C-H | CSc1c[c]cnc1F + hydrogen atom, [H] | 478.8 |
| C-F | CSc1[c]nccc1 + fluorine atom, [F] | 519.1 |

Cc1cccnc1Br:

| bond | radicals formed | bond dissociation enthalpy (kJ/mol) |
| --- | --- | --- |
| C-Br | Cc1[c]nccc1 + bromine atom, [Br] | 326.1 |
| C-H | [CH2]c1cccnc1Br + hydrogen atom, [H] | 379.4 |
| C-C | methyl radical, [CH3] + Brc1[c]cccn1 | 443.4 |
| C-H | Cc1cc[c]nc1Br + hydrogen atom, [H] | 454.5 |
| C-H | Cc1[c]ccnc1Br + hydrogen atom, [H] | 469.4 |
| C-H | Cc1c[c]cnc1Br + hydrogen atom, [H] | 476.2 |